## Geometry of C[S@@](=O)C/C(CC#N)=N\O, C5H8N2O2S (calculated, gas phase, Å, at the energy minimum)

18
C[S@@](=O)C/C(CC#N)=N\O C5H8N2O2S
C -0.831 0.133 -2.206
S 0.037 1.447 -1.352
O -0.970 2.134 -0.508
C 1.040 0.397 -0.242
C 0.200 -0.432 0.670
C -0.449 0.224 1.860
C 0.559 0.784 2.762
N 1.380 1.226 3.445
N -0.048 -1.678 0.522
O 0.563 -2.202 -0.624
H -0.116 -0.485 -2.745
H -1.390 -0.460 -1.485
H -1.509 0.627 -2.897
H 1.637 1.107 0.331
H 1.689 -0.213 -0.867
H -1.085 1.037 1.506
H -1.050 -0.510 2.392
H 0.343 -3.135 -0.561

Rotational constants (GHz): 1.443, 0.932, 0.653